Computed enthalpies of isomers (isolated molecules, 298.15 K):

**C9H14N6OSi (±1.1 kJ/mol)**

isomer                                   enthalpy above the lowest of these (kJ/mol)
C[C@@H](CCO)[Si@@](C)(CC#N)c1nnn(C#N)n1  0
C[C@@H](CCO)[Si@](C)(CC#N)c1nnn(C#N)n1   0

**C11H21N3 (±1 kJ/mol)**

isomer                              enthalpy above the lowest of these (kJ/mol)
C1CC[C@@]23NCNC[C@H]2CC[C@@H]3NC1   70
C1CC[C@@]23NCNC[C@H]2CC[C@H]3NC1    29
C1CC[C@@]23NCNC[C@@H]2CC[C@@H]3NC1  8
C1CC[C@@]23NCNC[C@@H]2CC[C@H]3NC1   0

**C7H12N2O3 (±0.9 kJ/mol)**

isomer                          enthalpy above the lowest of these (kJ/mol)
CC(=O)N[C@@H]1NC(=O)[C@@H]1CCO  4
CC(=O)N[C@@H]1NC(=O)[C@H]1CCO   0

**C8H8N4O2 (±3 kJ/mol)**

isomer                       enthalpy above the lowest of these (kJ/mol)
COc1ccc(Nc2conn2)cn1         204
COc1cnc2ccnc(NO)c2n1         130
COC(=O)N(N)c1ccc(C#N)nc1     76
COC(=O)c1cc(C)nc2n[nH]nc12   38
O=C(O)c1[nH]ccc1Cc1c[nH]nn1  0

**C16H30N4O2S2 (±1.4 kJ/mol)**

isomer                                                          enthalpy above the lowest of these (kJ/mol)
NS(=O)(=O)[C@@H]1C[C@H](CN[C@@]23CCC[C@@]24CCCN[C@H]4SCC3)CN1   14
NS(=O)(=O)[C@@H]1C[C@@H](CN[C@@]23CCC[C@@]24CCCN[C@H]4SCC3)CN1  10
NS(=O)(=O)[C@@H]1C[C@@H](CN[C@]23CCC[C@]24CCCN[C@H]4SCC3)CN1    0
NS(=O)(=O)[C@@H]1C[C@H](CN[C@@]23CCC[C@@]24CCCN[C@@H]4SCC3)CN1  0

**C6H11NO3 (±1.9 kJ/mol)**

isomer                             enthalpy above the lowest of these (kJ/mol)
CC[C@@H]1C[C@@H]([N+](=O)[O-])CO1  308
CC[C@@H]1CO[C@@H]([N+](=O)[O-])C1  302
CO[C@@H]1CO[C@H](C(N)=O)C1         56
COC(=O)[C@@H]1CO[C@H](N)C1         36
NC(=O)[C@@H]1CO[C@H](CO)C1         19
CC(=O)N[C@@H]1C[C@H](O)CO1         17
NC[C@@H]1C[C@H](C(=O)O)CO1         12
CC(=O)N[C@@H]1CO[C@H](O)C1         0

**C8H11FO2 (±2 kJ/mol)**

isomer                           enthalpy above the lowest of these (kJ/mol)
C=C/C=C(\COC)C(=O)CF             189
C=C/C=C(\CF)C(=O)COC             185
C=CCC(=O)CCC(=O)CF               82
CC(=O)[C@@H]1CCC(=O)[C@@H](F)C1  0

**C14H26N4O4 (±1.3 kJ/mol)**

isomer                                          enthalpy above the lowest of these (kJ/mol)
CCO[C@@]1(CN)CCC[C@H](OCc2nc(OC)no2)C[C@H]1N    7
CCO[C@@]1(CN)CCC[C@@H](OCc2nc(OC)no2)C[C@@H]1N  7
CCO[C@@]1(CN)CCC[C@H](OCc2nc(OC)no2)C[C@@H]1N   4
CCO[C@@]1(CN)CCC[C@@H](OCc2nc(OC)no2)C[C@H]1N   0